Reaction enthalpies from bond strengths, computed (gas phase, 298.15 K, bond dissociation enthalpies in kcal/mol, machine-learned potential, ±0.5 kcal/mol)

CC(N)(C#N)S(C)(=O)=O + chloromethane, CCl → acetonitrile, CC#N + CC(N)(Cl)S(C)(=O)=O; broken C-C in CC(N)(C#N)S(C)(=O)=O 104.0, C-Cl in chloromethane, CCl 83.6; formed C-C in acetonitrile, CC#N 122.3, C-Cl in CC(N)(Cl)S(C)(=O)=O 73.2; ΔH 187.6 - 195.5 = -7.9 kcal/mol

C#Cc1cocc1CC + chlorine, ClCl → chloromethane, CCl + C#Cc1cocc1CCl; broken C-C in C#Cc1cocc1CC 78.8, Cl-Cl in chlorine, ClCl 57.8; formed C-Cl in chloromethane, CCl 83.6, C-Cl in C#Cc1cocc1CCl 71.8; ΔH 136.6 - 155.4 = -18.8 kcal/mol

O=C(O)C(=O)CCF + chlorine, ClCl → O=C(O)C(=O)CCl + FCCl; broken C-C in O=C(O)C(=O)CCF 83.4, Cl-Cl in chlorine, ClCl 57.8; formed C-Cl in O=C(O)C(=O)CCl 72.4, C-Cl in FCCl 84.9; ΔH 141.2 - 157.3 = -16.1 kcal/mol